## Torsional energies of CP(C)C(=O)C=O (calculated, isolated molecules, the rest relaxed at each angle, atoms numbered as in the SMILES, hydrogens last, ±0.4 kJ/mol)

P2-C4-C6-O7 angle (degrees)  relative energy (kJ/mol)
0                            0
60                           11
120                          21
180                          20
240                          21
300                          11